# Proton affinities, computed (gas phase, 298.15 K, ±1.8 kJ/mol)

## C=COS(=O)(=O)O

| ion formed | atom | proton affinity (kJ/mol) |
| --- | --- | --- |
| C=COS(=O)(O)=[OH+] | O | 738.3 |
| C=C[OH+]S(=O)(=O)O | O | 677.8 |
| C=COS(=O)(=O)[OH2+] | O | 673.7 |

## CSC1COC(=O)C1

| ion formed | atom | proton affinity (kJ/mol) |
| --- | --- | --- |
| CSC1COC(=[OH+])C1 | O | 839.9 |
| C[SH+]C1COC(=O)C1 | S | 802.7 |

## CCC(=O)S(C)=O

| ion formed | atom | proton affinity (kJ/mol) |
| --- | --- | --- |
| CCC(=O)S(C)=[OH+] | O | 877.9 |